## Proton affinities, calculated (isolated molecules, 298.15 K, ±0.6 kcal/mol)

### N#CC1CC1C=Cc1ccco1

ion formed	atom	proton affinity (kcal/mol)
[NH+]#CC1CC1C=Cc1ccco1	N	199.2

### CCC1CCCC(c2ccccc2)O1

ion formed	atom	proton affinity (kcal/mol)
CCC1CCCC(c2ccccc2)[OH+]1	O	208.3

### Nc1ccc(C2CCC(F)C2=O)cc1

ion formed	atom	proton affinity (kcal/mol)
[NH3+]c1ccc(C2CCC(F)C2=O)cc1	N	211.4
Nc1ccc(C2CCC(F)C2=[OH+])cc1	O	202.5

### OCCC1CCC2CCOCC2C1

ion formed	atom	proton affinity (kcal/mol)
OCCC1CCC2CC[OH+]CC2C1	O	202.5
[OH2+]CCC1CCC2CCOCC2C1	O	189.0

### NCCOC(=O)C(O)CO

ion formed	atom	proton affinity (kcal/mol)
[NH3+]CCOC(=O)C(O)CO	N	228.7

### COC(=O)C1SCCC2(C(=O)OC)NCCC12

ion formed	atom	proton affinity (kcal/mol)
COC(=O)C1SCCC2(C(=O)OC)[NH2+]CCC12	N	236.1
COC(=O)C12CCSC(C(=[OH+])OC)C1CCN2	O	219.4
COC(=O)C1[SH+]CCC2(C(=O)OC)NCCC12	S	207.7
COC(=O)C12CCSC(C(=O)[OH+]C)C1CCN2	O	190.3

### O=CN1CCC(S)C1

ion formed	atom	proton affinity (kcal/mol)
[OH+]=CN1CCC(S)C1	O	214.8

### OB(O)C1CCC1OC(F)(F)F

ion formed	atom	proton affinity (kcal/mol)
OB([OH2+])C1CCC1OC(F)(F)F	O	188.7
OB(O)C1CCC1[OH+]C(F)(F)F	O	188.1

### CCc1cccc(NCCc2ccccc2)c1

ion formed	atom	proton affinity (kcal/mol)
CCc1cccc([NH2+]CCc2ccccc2)c1	N	226.7

### CC(=O)NCO[SiH2]S

ion formed	atom	proton affinity (kcal/mol)
CC(=[OH+])NCO[SiH2]S	O	212.2
CC(=O)NCO[SiH2][SH2+]	S	180.0

### O=C(O)CC=CC(=O)CCc1ccccc1

ion formed	atom	proton affinity (kcal/mol)
O=C(O)CC=CC(=[OH+])CCc1ccccc1	O	211.5